Enthalpies of isomers of C12H14N4OS, computed (gas phase, 298.15 K, from a machine-learned potential, ±0.8 kcal/mol)

isomer: ΔH relative to the lowest isomer listed (kcal/mol)
CC(C)(CNC(=O)c1ccncn1)c1ccns1: 0.0
CN(C)C1(NC(=O)c2ccc3snnc3c2)CC1: 42.0
NNc1[nH]ccc1/N=C/[C@@H]1CCOc2sccc21: 60.1
CSc1cc(CCc2c[nH]nn2)ccc1/C=N/O: 63.4